A distorted molecule, computed positions (Å) and forces (eV/Å, ±0.009). Atoms in the order of the SMILES, hydrogens last

C=C[C@H](OC/C=C/N)B(O)O:

Energy above the relaxed shape: 1.66 eV

23
positions, forces
C 2.38 -0.10 1.01 -3.38 -1.43 -0.67
C 1.29 0.68 1.22 -0.73 -1.64 0.03
C -0.23 0.19 1.11 3.45 0.38 -1.25
O -0.98 1.15 0.42 -1.85 0.41 0.91
C -0.73 1.33 -0.93 3.56 1.11 -2.17
C -0.84 0.13 -1.82 -8.03 1.63 2.94
C 0.06 -0.57 -2.36 1.66 -0.89 -1.14
N -0.13 -1.71 -3.04 2.88 -2.54 -3.23
B -0.83 -0.09 2.51 -1.97 1.57 0.01
O -2.07 0.42 2.74 0.55 -1.04 1.48
O -0.20 -0.67 3.51 -2.14 0.06 1.73
H 2.17 -1.20 0.64 1.00 2.33 0.73
H 3.32 0.34 1.19 1.22 -0.15 0.04
H 1.39 1.68 1.62 0.05 0.23 -0.12
H -0.22 -0.74 0.55 0.13 -0.40 -0.27
H -1.33 2.18 -1.35 0.36 -0.89 0.92
H 0.40 1.63 -1.04 -1.70 -0.05 0.15
H -2.01 -0.24 -1.86 2.88 0.67 -0.19
H 1.04 -0.21 -2.27 1.59 0.08 -0.02
H -1.02 -2.02 -3.41 0.24 0.63 0.38
H 0.68 -1.89 -3.75 -2.36 0.16 1.76
H -2.39 0.78 1.94 -0.63 0.85 -1.35
H 0.63 -0.95 3.27 3.22 -1.06 -0.67